Calculated tautomeric equilibria (isolated molecules, 298.15 K, ±0.6 kcal/mol):

{"tautomer_a": "CN(C)c1cccnc1Cc1ccccc1", "tautomer_b": "CN(C)C1=CC=CNC1=Cc1ccccc1", "delta_h_a_to_b_kcal_per_mol": 16.1, "delta_g_a_to_b_kcal_per_mol": 16.2}
{"tautomer_a": "COC(=O)c1cccnc1C", "tautomer_b": "C=C1N=CC=CC1C(=O)OC", "delta_h_a_to_b_kcal_per_mol": 33.4, "delta_g_a_to_b_kcal_per_mol": 32.9}
{"tautomer_a": "COC(=O)c1cccnc1C", "tautomer_b": "C=c1ncccc1=C(O)OC", "delta_h_a_to_b_kcal_per_mol": 45.2, "delta_g_a_to_b_kcal_per_mol": 45.4}
{"tautomer_a": "COC(=O)c1cccnc1C", "tautomer_b": "C=C1NC=CC=C1C(=O)OC", "delta_h_a_to_b_kcal_per_mol": 22.1, "delta_g_a_to_b_kcal_per_mol": 21.9}
{"tautomer_a": "COC(=O)c1ncccc1NC(C)=O", "tautomer_b": "COC(=O)c1ncccc1N=C(C)O", "delta_h_a_to_b_kcal_per_mol": 14.5, "delta_g_a_to_b_kcal_per_mol": 14.6}
{"tautomer_a": "COC(=O)c1ncccc1NC(C)=O", "tautomer_b": "C=C(O)N=C1CC=CN=C1C(=O)OC", "delta_h_a_to_b_kcal_per_mol": 57.4, "delta_g_a_to_b_kcal_per_mol": 57.3}
{"tautomer_a": "COC(=O)c1ncccc1NC(C)=O", "tautomer_b": "C=C(O)Nc1cccnc1C(=O)OC", "delta_h_a_to_b_kcal_per_mol": 25.5, "delta_g_a_to_b_kcal_per_mol": 26.1}
{"tautomer_a": "COC(=O)c1ncccc1S", "tautomer_b": "COC(=O)C1N=CC=CC1=S", "delta_h_a_to_b_kcal_per_mol": 27.8, "delta_g_a_to_b_kcal_per_mol": 27.2}
{"tautomer_a": "COC(=O)c1ncccc1S", "tautomer_b": "COC(=O)C1=NC=CCC1=S", "delta_h_a_to_b_kcal_per_mol": 31.6, "delta_g_a_to_b_kcal_per_mol": 30.6}
{"tautomer_a": "COP(=O)(OC)Oc1ncccc1C(N)=O", "tautomer_b": "COP(=O)(OC)Oc1ncccc1C(=N)O", "delta_h_a_to_b_kcal_per_mol": 13.4, "delta_g_a_to_b_kcal_per_mol": 13.0}
{"tautomer_a": "COc1ccc(-c2cccnc2CC(=O)O)cc1", "tautomer_b": "COc1ccc(C2=CC=CNC2=CC(=O)O)cc1", "delta_h_a_to_b_kcal_per_mol": 5.6, "delta_g_a_to_b_kcal_per_mol": 5.8}
{"tautomer_a": "COc1ccc(-c2cccnc2CC(=O)O)cc1", "tautomer_b": "COc1ccc(-c2cccnc2C=C(O)O)cc1", "delta_h_a_to_b_kcal_per_mol": 10.3, "delta_g_a_to_b_kcal_per_mol": 10.6}
{"tautomer_a": "COc1ccc(-c2cccnc2O)cc1", "tautomer_b": "COc1ccc(-c2ccc[nH]c2=O)cc1", "delta_h_a_to_b_kcal_per_mol": -0.3, "delta_g_a_to_b_kcal_per_mol": -0.4}
{"tautomer_a": "COc1cccnc1C(C)C", "tautomer_b": "COC1=CC=CNC1=C(C)C", "delta_h_a_to_b_kcal_per_mol": 25.2, "delta_g_a_to_b_kcal_per_mol": 24.0}